## Computed bond lengths and angles (gas phase, atoms numbered as in the SMILES, hydrogens last)

### C[C@H]1CC[C@@](N)(C(=O)O)[C@@H]1C

| bond | length (Å) |
| --- | --- |
| C1-C2 | 1.520 |
| C2-C3 | 1.544 |
| C3-C4 | 1.541 |
| C4-C5 | 1.533 |
| C5-N6 | 1.453 |
| C5-C7 | 1.520 |
| C7=O8 | 1.205 |
| C7-O9 | 1.351 |
| C5-C10 | 1.543 |
| C10-C11 | 1.518 |
| C10-C2 | 1.534 |

| angle | value (degrees) |
| --- | --- |
| C1-C2-C3 | 113.5 |
| C1-C2-C10 | 113.1 |
| C3-C2-C10 | 104.9 |
| C2-C3-C4 | 106.4 |
| C3-C4-C5 | 104.8 |
| C4-C5-N6 | 109.0 |
| C4-C5-C7 | 113.0 |
| C4-C5-C10 | 101.9 |
| N6-C5-C7 | 111.6 |
| N6-C5-C10 | 110.0 |
| C7-C5-C10 | 110.9 |
| C5-C7-O8 | 125.0 |
| C5-C7-O9 | 113.0 |
| O8-C7-O9 | 121.9 |

### C[C@H]1CC[C@](N)(C=O)[C@H]2C[C@@H](C(=O)CN)SCC[C@H]2C1

| bond | length (Å) |
| --- | --- |
| C1-C2 | 1.528 |
| C2-C3 | 1.531 |
| C3-C4 | 1.528 |
| C4-C5 | 1.520 |
| C5-N6 | 1.473 |
| C5-C7 | 1.525 |
| C7=O8 | 1.206 |
| C5-C9 | 1.535 |
| C9-C10 | 1.532 |
| C10-C11 | 1.527 |
| C11-C12 | 1.519 |
| C12=O13 | 1.213 |
| C12-C14 | 1.518 |
| C14-N15 | 1.445 |
| C11-S16 | 1.826 |
| S16-C17 | 1.813 |
| C17-C18 | 1.529 |
| C18-C19 | 1.535 |
| C19-C20 | 1.536 |
| C20-C2 | 1.549 |
| C19-C9 | 1.543 |

| angle | value (degrees) |
| --- | --- |
| C1-C2-C3 | 111.7 |
| C1-C2-C20 | 112.2 |
| C3-C2-C20 | 115.4 |
| C2-C3-C4 | 116.7 |
| C3-C4-C5 | 116.0 |
| C4-C5-N6 | 108.0 |
| C4-C5-C7 | 111.1 |
| C4-C5-C9 | 116.3 |
| N6-C5-C7 | 105.2 |
| N6-C5-C9 | 107.4 |
| C7-C5-C9 | 108.4 |
| C5-C7-O8 | 125.8 |
| C5-C9-C10 | 112.7 |
| C5-C9-C19 | 112.6 |

### C[C@H]1CC[C@@](N)(O)O1

| bond | length (Å) |
| --- | --- |
| C1-C2 | 1.510 |
| C2-C3 | 1.531 |
| C3-C4 | 1.521 |
| C4-C5 | 1.524 |
| C5-N6 | 1.437 |
| C5-O7 | 1.403 |
| C5-O8 | 1.406 |
| O8-C2 | 1.440 |

| angle | value (degrees) |
| --- | --- |
| C1-C2-C3 | 114.3 |
| C1-C2-O8 | 109.9 |
| C3-C2-O8 | 106.0 |
| C2-C3-C4 | 102.3 |
| C3-C4-C5 | 101.2 |
| C4-C5-N6 | 119.7 |
| C4-C5-O7 | 106.5 |
| C4-C5-O8 | 104.7 |
| N6-C5-O7 | 108.1 |
| N6-C5-O8 | 106.0 |
| O7-C5-O8 | 111.9 |
| C5-O8-C2 | 110.3 |

### C[C@H]1CC[C@H](N)[C@@H](C(N)=O)CC1

| bond | length (Å) |
| --- | --- |
| C1-C2 | 1.527 |
| C2-C3 | 1.532 |
| C3-C4 | 1.530 |
| C4-C5 | 1.531 |
| C5-N6 | 1.472 |
| C5-C7 | 1.545 |
| C7-C8 | 1.535 |
| C8-N9 | 1.357 |
| C8=O10 | 1.218 |
| C7-C11 | 1.527 |
| C11-C12 | 1.529 |
| C12-C2 | 1.530 |

| angle | value (degrees) |
| --- | --- |
| C1-C2-C3 | 111.8 |
| C1-C2-C12 | 111.2 |
| C3-C2-C12 | 113.5 |
| C2-C3-C4 | 114.9 |
| C3-C4-C5 | 115.7 |
| C4-C5-N6 | 113.0 |
| C4-C5-C7 | 114.5 |
| N6-C5-C7 | 108.1 |
| C5-C7-C8 | 109.8 |
| C5-C7-C11 | 115.5 |
| C8-C7-C11 | 110.5 |
| C7-C8-N9 | 114.6 |
| C7-C8-O10 | 122.8 |
| N9-C8-O10 | 122.6 |